# Enthalpies of homolysis, computed (isolated molecules, 298.15 K, some bonds left out, from a machine-learned potential, ±2 kJ/mol)

## CC(=O)C1CCCC(C2CC2)N1

bond	radicals formed	enthalpy of homolysis (kJ/mol)
C-H	CC(=O)C1CCCC(C2[CH]C2)N1 + [H]	455.4
C-H	CC(=O)C1CCCC([C]2CC2)N1 + [H]	450.7
C-H	CC(=O)C1CC[CH]C(C2CC2)N1 + [H]	421.6
C-H	CC(=O)C1[CH]CCC(C2CC2)N1 + [H]	417.6
C-H	CC(=O)C1C[CH]CC(C2CC2)N1 + [H]	413.8
C-H	[CH2]C(=O)C1CCCC(C2CC2)N1 + [H]	403.3
N-H	CC(=O)C1CCCC(C2CC2)[N]1 + [H]	398.5
C-C	CC(=O)C1CCC[CH]N1 + [CH]1CC1	388.7
C-H	CC(=O)C1CCC[C](C2CC2)N1 + [H]	379.6
C-C	[CH3] + O=[C]C1CCCC(C2CC2)N1	354.9
C-C	C[C]=O + [CH]1CCCC(C2CC2)N1	318.5

## CC(=O)C1CCCC(CO)N1

bond	radicals formed	enthalpy of homolysis (kJ/mol)
O-H	CC(=O)C1CCCC(C[O])N1 + [H]	442.9
C-H	CC(=O)C1CC[CH]C(CO)N1 + [H]	418.6
C-H	CC(=O)C1[CH]CCC(CO)N1 + [H]	418.5
C-H	CC(=O)C1C[CH]CC(CO)N1 + [H]	413.8
C-H	[CH2]C(=O)C1CCCC(CO)N1 + [H]	403.6
C-O	[CH2]C1CCCC(C(C)=O)N1 + [OH]	401.5
N-H	CC(=O)C1CCCC(CO)[N]1 + [H]	397.7
C-H	CC(=O)C1CCCC([CH]O)N1 + [H]	393.7
C-H	CC(=O)C1CCC[C](CO)N1 + [H]	381.4
C-C	[CH3] + O=[C]C1CCCC(CO)N1	350.3
C-C	CC(=O)C1CCC[CH]N1 + [CH2]O	341.0
C-C	C[C]=O + OCC1CCC[CH]N1	320.2